Bond strengths, calculated (isolated molecules, 298.15 K, ±0.5 kcal/mol)

**CN(C)c1cnccc1N**

| bond | radicals formed | bond dissociation enthalpy (kcal/mol) |
| --- | --- | --- |
| C-N | [CH3] + C[N]c1cnccc1N | 65.6 |
| C-N | C[N]C + Nc1[c]cncc1 | 95.9 |
| C-N | CN(C)c1[c]ccnc1 + [NH2] | 105.4 |
| C-H | [CH2]N(C)c1cnccc1N + [H] | 92.5 |
| C-H | CN(C)c1[c]nccc1N + [H] | 105.7 |
| C-H | CN(C)c1cn[c]cc1N + [H] | 107.4 |
| C-H | CN(C)c1cnc[c]c1N + [H] | 113.1 |
| N-H | CN(C)c1cnccc1[NH] + [H] | 93.0 |

**CN(C)c1cnccc1O**

| bond | radicals formed | bond dissociation enthalpy (kcal/mol) |
| --- | --- | --- |
| C-N | [CH3] + C[N]c1cnccc1O | 65.4 |
| C-N | C[N]C + Oc1[c]cncc1 | 97.0 |
| C-O | CN(C)c1[c]ccnc1 + [OH] | 112.9 |
| C-H | [CH2]N(C)c1cnccc1O + [H] | 93.6 |
| C-H | CN(C)c1[c]nccc1O + [H] | 105.8 |
| C-H | CN(C)c1cn[c]cc1O + [H] | 107.6 |
| C-H | CN(C)c1cnc[c]c1O + [H] | 114.8 |
| O-H | CN(C)c1cnccc1[O] + [H] | 85.0 |

**CN(C)c1cnccc1S(C)(=O)=O**

| bond | radicals formed | bond dissociation enthalpy (kcal/mol) |
| --- | --- | --- |
| C-N | [CH3] + C[N]c1cnccc1S(C)(=O)=O | 70.5 |
| C-N | C[N]C + CS(=O)(=O)c1[c]cncc1 | 95.1 |
| C-S | CN(C)c1[c]ccnc1 + C[S](=O)=O | 77.7 |
| C-S | CN(C)c1cnccc1[S](=O)=O + [CH3] | 73.0 |
| C-H | [CH2]N(C)c1cnccc1S(C)(=O)=O + [H] | 92.0 |
| C-H | CN(C)c1[c]nccc1S(C)(=O)=O + [H] | 105.6 |
| C-H | CN(C)c1cn[c]cc1S(C)(=O)=O + [H] | 108.4 |
| C-H | CN(C)c1cnc[c]c1S(C)(=O)=O + [H] | 114.9 |
| C-H | [CH2]S(=O)(=O)c1ccncc1N(C)C + [H] | 104.3 |

**CN(C)c1cnccc1[N+](=O)[O-]**

| bond | radicals formed | bond dissociation enthalpy (kcal/mol) |
| --- | --- | --- |
| C-N | [CH3] + C[N]c1cnccc1[N+](=O)[O-] | 71.8 |
| C-N | C[N]C + O=[N+]([O-])c1[c]cncc1 | 93.6 |
| C-H | [CH2]N(C)c1cnccc1[N+](=O)[O-] + [H] | 90.5 |
| C-H | CN(C)c1[c]nccc1[N+](=O)[O-] + [H] | 104.8 |
| C-H | CN(C)c1cn[c]cc1[N+](=O)[O-] + [H] | 109.4 |
| C-H | CN(C)c1cnc[c]c1[N+](=O)[O-] + [H] | 114.8 |
| C-N | CN(C)c1[c]ccnc1 + O=[N+][O-] | 65.1 |